Conformers (calculated, isolated molecules, atoms numbered as in the SMILES, hydrogens last, machine-learned potential, ±0.1 kcal/mol):

CN(C)C[C@@H](O)[C@H](O)[C@H]1CO1

conformer: shape, ΔE (kcal/mol)
- 1: C1-N2-C4-C5 74°; N2-C4-C5-O6 45°; C4-C5-O6-H21 -26°; C4-C5-C7-O8 -68°; C5-C7-O8-H23 -41°; hydrogen bond O6-H···N2 2.06 Å; hydrogen bond O8-H···O6 2.13 Å, 0.00
- 2: C1-N2-C4-C5 -163°; N2-C4-C5-O6 46°; C4-C5-O6-H21 -27°; C4-C5-C7-O8 -174°; C5-C7-O8-H23 44°; hydrogen bond O6-H···N2 2.07 Å; hydrogen bond O8-H···O6 2.16 Å, 0.45
- 3: C1-N2-C4-C5 77°; N2-C4-C5-O6 52°; C4-C5-O6-H21 -34°; C4-C5-C7-O8 64°; C5-C7-O8-H23 -173°; hydrogen bond O6-H···N2 2.15 Å; hydrogen bond O8-H···O11 2.26 Å, 1.21
- 4: C1-N2-C4-C5 92°; N2-C4-C5-O6 -67°; C4-C5-O6-H21 94°; C4-C5-C7-O8 -74°; C5-C7-O8-H23 52°; hydrogen bond O6-H···O8 2.14 Å; hydrogen bond O8-H···N2 1.93 Å, 1.37

FC(F)[C@@H]1CC[C@@H]2CN[C@@H]3NCNC[C@]23[C@@H]1/C=C/C1CCCC1

- 1: F1-C2-C4-C5 50°; C15-C16-C17-C18 116°; C17-C18-C19-C20 0°, 0.00
- 2: F1-C2-C4-C5 -55°; C15-C16-C17-C18 124°; C17-C18-C19-C20 -123°, 0.32
- 3: F1-C2-C4-C5 -177°; C15-C16-C17-C18 117°; C17-C18-C19-C20 122°, 1.59
- 4: F1-C2-C4-C5 -56°; C15-C16-C17-C18 123°; C17-C18-C19-C20 119°, 2.59
- 5: F1-C2-C4-C5 48°; C15-C16-C17-C18 114°; C17-C18-C19-C20 -2°, 3.22

FC(F)[C@@H]1CC[C@@H]2CN[C@H]3NCNC[C@@]23[C@@H]1/C=C/C1CCCC1

- 1: F1-C2-C4-C5 -60°; C15-C16-C17-C18 116°; C17-C18-C19-C20 2°; C2 on C4 equatorial; C8 on C7 axial; C14 on C15 axial; C10 on C15 equatorial; C17 on C16 axial; N9 on C10 equatorial; C16 on C15 equatorial; C7 on C15 axial, 0.00
- 2: F1-C2-C4-C5 44°; C15-C16-C17-C18 110°; C17-C18-C19-C20 -2°; C2 on C4 equatorial; C8 on C7 axial; C14 on C15 axial; C10 on C15 equatorial; C17 on C16 axial; N9 on C10 equatorial; C16 on C15 equatorial; C7 on C15 axial, 1.62
- 3: F1-C2-C4-C5 -179°; C15-C16-C17-C18 119°; C17-C18-C19-C20 -2°, 2.28
- 4: F1-C2-C4-C5 174°; C15-C16-C17-C18 111°; C17-C18-C19-C20 2°; C2 on C4 equatorial; C8 on C7 axial; C14 on C15 axial; C10 on C15 equatorial; C17 on C16 axial; N9 on C10 equatorial; C16 on C15 equatorial; C7 on C15 axial, 2.64
- 5: F1-C2-C4-C5 -73°; C15-C16-C17-C18 112°; C17-C18-C19-C20 113°, 3.12

FC(F)(F)Oc1conn1

- 1: F1-C2-O5-C6 60°; C2-O5-C6-C7 0°, 0.00
- 2: F1-C2-O5-C6 61°; C2-O5-C6-C7 -180°, 0.84

CSc1ccc2c(OC(C)=O)c[nH]c2c1

- 1: C1-S2-C3-C4 -70°; C6-C7-O8-C9 179°; C7-O8-C9-C10 -179°, 0.00
- 2: C1-S2-C3-C4 66°; C6-C7-O8-C9 180°; C7-O8-C9-C10 -178°, 0.02
- 3: C1-S2-C3-C4 -177°; C6-C7-O8-C9 65°; C7-O8-C9-C10 -179°, 1.27
- 4: C1-S2-C3-C4 -70°; C6-C7-O8-C9 67°; C7-O8-C9-C10 -178°, 1.54

Cc1ccc(C[C@@H](Br)P(C)C)cc1

- 1: C4-C5-C6-C7 83°; C5-C6-C7-Br8 -78°; C6-C7-P9-C10 171°, 0.00
- 2: C4-C5-C6-C7 -103°; C5-C6-C7-Br8 66°; C6-C7-P9-C10 -71°, 0.30
- 3: C4-C5-C6-C7 -77°; C5-C6-C7-Br8 164°; C6-C7-P9-C10 -177°, 0.88
- 4: C4-C5-C6-C7 106°; C5-C6-C7-Br8 178°; C6-C7-P9-C10 86°, 1.09
- 5: C4-C5-C6-C7 -101°; C5-C6-C7-Br8 66°; C6-C7-P9-C10 72°, 1.33